# Bond strengths of ClCc1cc(-c2ccncc2)no1 (calculated, gas phase, 298.15 K, ±2 kJ/mol)

| bond | radicals formed | bond dissociation enthalpy (kJ/mol) |
| --- | --- | --- |
| C-Cl | [Cl] (chlorine atom) + [CH2]c1cc(-c2ccncc2)no1 | 287.7 |
| C-H | Cl[CH]c1cc(-c2ccncc2)no1 + [H] (hydrogen atom) | 360.6 |
| C-C | [CH2]Cl + [c]1cc(-c2ccncc2)no1 | 449.0 |
| C-H | ClCc1cc(-c2c[c]ncc2)no1 + [H] (hydrogen atom) | 449.9 |
| C-H | ClCc1cc(-c2[c]cncc2)no1 + [H] (hydrogen atom) | 480.3 |
| C-H | ClCc1[c]c(-c2ccncc2)no1 + [H] (hydrogen atom) | 509.1 |
| C-C | ClCc1c[c]no1 + [c]1ccncc1 | 511.6 |